# Table of single atoms of O and Si, Si11O11, computed

Start (Å):
O -3.67 -2.39 0.04
Si -1.91 -2.45 -0.07
O -0.08 -2.48 -0.00
Si 1.52 -2.42 -0.01
O 3.31 -2.36 0.05
Si 3.56 -1.07 -0.05
O 3.60 0.77 -0.03
Si 3.52 2.39 0.12
O 1.83 2.54 -0.01
Si 0.19 2.32 -0.07
O -1.53 2.33 -0.00
Si -3.14 2.36 0.05
O -3.55 1.04 -0.07
Si -3.60 -0.68 0.02
O -3.54 -2.42 -1.85
Si -3.57 -2.27 -3.47
O -3.35 2.35 -1.79
Si -3.52 2.33 -3.49
O 3.58 -2.37 -1.70
Si 3.58 -2.43 -3.49
O 3.58 2.41 -1.68
Si 3.58 2.30 -3.57

Relaxed: Si11O11
Energy released: 785 kcal/mol, ±2%